Enthalpies of isomers (computed, gas phase, 298.15 K)

C15H15NOS (±0.3 kcal/mol)

isomer                               ΔH relative to the lowest isomer listed (kcal/mol)
C=C[C@@H](S/C=C/c1ccc(N)cc1)c1ccco1  0.0
C=C[C@@H](S/C=C\c1ccc(N)cc1)c1ccco1  0.8

C12H12N2O2 (±0.7 kcal/mol)

isomer                   ΔH relative to the lowest isomer listed (kcal/mol)
O=CN(Cc1ccncc1)Cc1ccco1  0.0
N=C(Cc1ccncc1)OCc1ccco1  7.9

C6H9NO3S (±0.5 kcal/mol)

isomer                         ΔH relative to the lowest isomer listed (kcal/mol)
C[S@@](=O)[C@@H](C#N)CCC(=O)O  0.0
C[S@@](=O)C[C@@H](C#N)CC(=O)O  0.3
NC(=O)CC(=S)OC[C@@H]1CO1       17.4
C=CCCC(=S)OC[N+](=O)[O-]       78.8
O=[N+]([O-])CC(=S)OCC1CC1      85.6

C13H23N5O4 (±0.9 kcal/mol)

isomer                                                               ΔH relative to the lowest isomer listed (kcal/mol)
O=C(O)[C@@]1(O)C[C@H]2C[C@]3(N/C=N/O)NCCC[C@@H]3N[C@@H]2CN1          0.0
COC(=O)[C@@]1(NO)CC[C@@H](N[C@@H](/C=N/O)[C@@H]2[C@H]3CCN[C@H]32)N1  85.0

C12H18N2S (±0.7 kcal/mol)

isomer                          ΔH relative to the lowest isomer listed (kcal/mol)
c1ccc(CCC[C@@H]2CCSCN2)nc1      0.0
c1snc2c1CN[C@@H]1CCCCCC[C@H]21  2.3
C[C@@H](c1ccccn1)[C@H]1CNCCCS1  3.1
CSc1c[nH]c(/N=C/C2CCCCC2)c1     5.1
Cc1cc(CCCN2CCCS2)ccn1           9.3
CSN1CCN(Cc2ccccc2)CC1           16.5
C=Cc1cc(N(C)C)c(S)c(N(C)C)c1    26.4
c1csc(/N=N/C2CCCCCCC2)c1        34.2

C10H14O (±0.2 kcal/mol)

isomer                     ΔH relative to the lowest isomer listed (kcal/mol)
C=CO[C@@H](C=C)/C=C/C1CC1  0.0
C=CO[C@@H](C=C)/C=C\C1CC1  0.8

C9H17NO (±0.2 kcal/mol)

isomer                   ΔH relative to the lowest isomer listed (kcal/mol)
C[C@@H](C/C=N/O)C1CCCC1  0.0
C[C@@H](C/C=N\O)C1CCCC1  0.4

C7H13NO2Si (±0.2 kcal/mol)

isomer                                ΔH relative to the lowest isomer listed (kcal/mol)
CC(C)[C@@H]1C(=O)NC(=O)[C@H]1[SiH3]   0.0
CC(C)[C@@H]1C(=O)NC(=O)[C@@H]1[SiH3]  2.7